Relaxed molecules: computed positions (Å); atoms in no particular order

atom x y z
H1 4.686 -0.964 1.915
O2 4.167 -1.792 2.009
O3 4.018 0.568 1.177
C4 -3.780 -0.839 -0.962
H5 2.129 2.456 -0.114
C6 0.110 1.542 -0.498
H7 -4.492 -0.511 -0.206
C8 1.463 1.615 -0.060
C9 1.776 0.395 0.454
H10 -3.513 -1.875 -0.769
N11 -1.460 -0.433 -0.366
O12 -2.635 1.225 -1.363
C13 -2.598 0.093 -0.937
H14 -4.261 -0.759 -1.932
H15 -1.463 -1.380 -0.026
O16 0.699 -0.447 0.368
C17 3.009 -0.087 1.041
C18 -0.286 0.271 -0.206
O19 2.920 -1.375 1.433
H20 -0.493 2.298 -0.959

Bonds of each atom but hydrogen, with their lengths:
O2: H1 0.982, O19 1.436
O3: C17 1.211
C4: H7 1.089, H10 1.087, C13 1.505, H14 1.086
C6: C8 1.424, C18 1.363, H20 1.071
C8: H5 1.074, C6 1.424, C9 1.360
C9: C8 1.360, O16 1.370, C17 1.448
N11: C13 1.378, H15 1.006, C18 1.378
O12: C13 1.210
C13: C4 1.505, N11 1.378, O12 1.210
O16: C9 1.370, C18 1.347
C17: O3 1.211, C9 1.448, O19 1.349
C18: C6 1.363, N11 1.378, O16 1.347
O19: O2 1.436, C17 1.349

Double bonds: O3=C17, O12=C13
Aromatic bonds: C6:C8, C6:C18, C8:C9, C9:O16, O16:C18

SMILES: CC(=O)Nc1ccc(C(=O)OO)o1

Atoms in the order of the SMILES: C4, C13, O12, N11, C18, C6, C8, C9, C17, O3, O19, O2, O16


atom x y z
C1 1.552 -1.829 0.136
C2 0.567 -1.104 0.596
S3 3.259 -1.634 0.552
H4 -1.163 1.680 1.063
H5 -0.223 2.335 -1.146
C6 -0.357 1.282 -0.954
H7 0.389 0.635 -1.391
H8 -0.914 -0.654 1.960
C9 -0.404 -0.351 1.051
H10 -1.945 -0.245 -1.208
H11 1.380 -2.640 -0.561
C12 -0.896 0.882 0.384
H13 -2.577 1.451 -0.968
H14 3.092 -0.565 1.338
C15 -1.759 0.756 -0.851

Bonds of each atom but hydrogen, with their lengths:
C1: C2 1.307, S3 1.768, H11 1.083
C2: C1 1.307, C9 1.310
S3: C1 1.768, H14 1.337
C6: H5 1.079, H7 1.080, C12 1.497, C15 1.501
C9: C2 1.310, H8 1.085, C12 1.486
C12: H4 1.081, C6 1.497, C9 1.486, C15 1.512
C15: C6 1.501, H10 1.079, C12 1.512, H13 1.080

Double bonds: C1=C2, C2=C9

SMILES: SC=C=CC1CC1

Atoms in the order of the SMILES: S3, C1, C2, C9, C12, C6, C15


atom x y z
C1 -0.619 2.721 -0.436
H2 1.013 -0.945 -1.703
S3 -1.244 1.109 1.443
H4 -1.032 -1.779 -0.574
H5 1.162 -0.883 1.388
H6 2.059 -1.991 -0.629
C7 -0.090 -1.946 -0.074
C8 -0.033 0.603 0.326
C9 0.191 1.566 -0.618
C10 -0.002 -3.169 0.678
N11 0.089 -4.145 1.292
C12 0.619 -0.714 0.467
H13 0.920 1.456 -1.406
C14 -1.443 2.612 0.647
C15 1.155 -1.414 -0.741
H16 -0.589 3.589 -1.074
H17 -2.155 3.330 1.017

Bonds of each atom but hydrogen, with their lengths:
C1: C9 1.422, C14 1.365, H16 1.078
S3: C8 1.723, C14 1.712
C7: H4 1.079, C10 1.438, C12 1.521, C15 1.509
C8: S3 1.723, C9 1.367, C12 1.476
C9: C1 1.422, C8 1.367, H13 1.079
C10: C7 1.438, N11 1.157
N11: C10 1.157
C12: H5 1.082, C7 1.521, C8 1.476, C15 1.496
C14: C1 1.365, S3 1.712, H17 1.077
C15: H2 1.080, H6 1.078, C7 1.509, C12 1.496

Triple bond: C10#N11
Aromatic bonds: C1:C9, C1:C14, S3:C8, S3:C14, C8:C9

SMILES: N#C[C@@H]1C[C@H]1c1cccs1

Atoms in the order of the SMILES: N11, C10, C7, C15, C12, C8, C9, C1, C14, S3


atom x y z
H1 -0.696 1.477 -0.560
H2 -0.272 -0.023 -2.528
C3 -1.760 -1.977 1.341
O4 -2.867 -2.234 1.741
C5 0.179 0.821 -0.517
C6 1.334 1.552 0.164
O7 1.602 0.695 -2.457
C8 -0.183 -0.440 0.206
C9 -1.414 -0.729 0.635
H10 -1.062 -3.585 1.966
O11 1.645 2.766 -0.481
O12 -0.714 -2.814 1.501
H13 -2.243 -0.050 0.495
H14 2.051 2.533 -1.321
H15 2.204 0.890 0.207
H16 0.615 -1.154 0.377
C17 0.527 0.471 -1.952
H18 1.048 1.800 1.184

Bonds of each atom but hydrogen, with their lengths:
C3: O4 1.205, C9 1.475, O12 1.349
O4: C3 1.205
C5: H1 1.094, C6 1.527, C8 1.498, C17 1.518
C6: C5 1.527, O11 1.409, H15 1.094, H18 1.088
O7: C17 1.209
C8: C5 1.498, C9 1.335, H16 1.084
C9: C3 1.475, C8 1.335, H13 1.081
O11: C6 1.409, H14 0.962
O12: C3 1.349, H10 0.965
C17: H2 1.102, C5 1.518, O7 1.209

Double bonds: C3=O4, O7=C17, C8=C9

SMILES: O=C[C@@H](/C=C/C(=O)O)CO

Atoms in the order of the SMILES: O7, C17, C5, C8, C9, C3, O4, O12, C6, O11